Conformers, calculated (isolated molecules, atoms numbered as in the SMILES, hydrogens last, ±0.004 eV):

**NN[C@H](O[C@H]1SOC[C@@H]1CCCO)[C@H]1CCCCN1**

conformer	shape	relative energy (eV)
1	H20-N1-N2-C3 85°; N1-N2-C3-O4 -54°; N2-C3-O4-C5 113°; C3-O4-C5-S6 73°; C8-C9-C10-C11 -66°; C3 on C14 equatorial	0.000
2	H20-N1-N2-C3 83°; N1-N2-C3-O4 -165°; N2-C3-O4-C5 69°; C3-O4-C5-S6 73°; C8-C9-C10-C11 62°; C3 on C14 equatorial; hydrogen bond N1-H···N19 2.20 Å	0.024
3	H20-N1-N2-C3 -88°; N1-N2-C3-O4 71°; N2-C3-O4-C5 68°; C3-O4-C5-S6 73°; C8-C9-C10-C11 -64°; C3 on C14 equatorial	0.030
4	H20-N1-N2-C3 -84°; N1-N2-C3-O4 44°; N2-C3-O4-C5 85°; C3-O4-C5-S6 -63°; C8-C9-C10-C11 62°; C3 on C14 equatorial	0.068
5	H20-N1-N2-C3 145°; N1-N2-C3-O4 -175°; N2-C3-O4-C5 104°; C3-O4-C5-S6 -41°; C8-C9-C10-C11 175°; C3 on C14 equatorial	0.205

**NN[C@H](O[C@H]1SOC[C@@H]1CCCO)[C@@H]1CCCCN1**

conformer	shape	relative energy (eV)
1	H20-N1-N2-C3 -89°; N1-N2-C3-O4 -151°; N2-C3-O4-C5 72°; C3-O4-C5-S6 75°; C8-C9-C10-C11 161°; C3 on C14 equatorial	0.000
2	H20-N1-N2-C3 -108°; N1-N2-C3-O4 70°; N2-C3-O4-C5 -79°; C3-O4-C5-S6 87°; C8-C9-C10-C11 -65°; C3 on C14 equatorial	0.134
3	H20-N1-N2-C3 157°; N1-N2-C3-O4 -92°; N2-C3-O4-C5 48°; C3-O4-C5-S6 58°; C8-C9-C10-C11 71°; C3 on C14 equatorial	0.172
4	H20-N1-N2-C3 148°; N1-N2-C3-O4 67°; N2-C3-O4-C5 -87°; C3-O4-C5-S6 99°; C8-C9-C10-C11 94°; C3 on C14 equatorial	0.186

**NN[C@H](Oc1ccc2nnncc2c1)C1CCCC1**

conformer	shape	relative energy (eV)
1	H20-N1-N2-C3 -158°; N1-N2-C3-O4 -67°; N2-C3-O4-C5 157°; C3-O4-C5-C6 179°; N2-C3-C15-C16 49°	0.000
2	H20-N1-N2-C3 -157°; N1-N2-C3-O4 -62°; N2-C3-O4-C5 121°; C3-O4-C5-C6 -41°; N2-C3-C15-C16 180°	0.006
3	H20-N1-N2-C3 153°; N1-N2-C3-O4 -169°; N2-C3-O4-C5 73°; C3-O4-C5-C6 176°; N2-C3-C15-C16 -173°	0.049
4	H20-N1-N2-C3 87°; N1-N2-C3-O4 54°; N2-C3-O4-C5 65°; C3-O4-C5-C6 18°; N2-C3-C15-C16 -174°	0.051
5	H20-N1-N2-C3 82°; N1-N2-C3-O4 -67°; N2-C3-O4-C5 158°; C3-O4-C5-C6 -2°; N2-C3-C15-C16 48°	0.066

**NN[C@H](S)Sc1nocc1S(=O)(=O)C[C@H](NC=O)C(N)=O**

conformer	shape	relative energy (eV)
1	H22-N1-N2-C3 147°; N1-N2-C3-S4 -88°; N2-C3-S4-H26 -46°; N2-C3-S5-C6 -67°; C3-S5-C6-N7 -20°; hydrogen bond N2-H···O18 2.15 Å; hydrogen bond N20-H···O13 1.97 Å	0.000
2	H22-N1-N2-C3 38°; N1-N2-C3-S4 64°; N2-C3-S4-H26 91°; N2-C3-S5-C6 -39°; C3-S5-C6-N7 126°; hydrogen bond N16-H···O12 2.09 Å; hydrogen bond N20-H···O18 1.98 Å	0.116
3	H22-N1-N2-C3 -28°; N1-N2-C3-S4 -171°; N2-C3-S4-H26 -162°; N2-C3-S5-C6 -93°; C3-S5-C6-N7 -18°; hydrogen bond N1-H···O21 2.27 Å; hydrogen bond N20-H···O18 1.96 Å	0.163
4	H22-N1-N2-C3 -38°; N1-N2-C3-S4 47°; N2-C3-S4-H26 -78°; N2-C3-S5-C6 -49°; C3-S5-C6-N7 -65°; hydrogen bond N1-H···O13 2.13 Å; hydrogen bond N20-H···O18 1.92 Å	0.231
5	H22-N1-N2-C3 35°; N1-N2-C3-S4 71°; N2-C3-S4-H26 -175°; N2-C3-S5-C6 -61°; C3-S5-C6-N7 -58°	0.349

**NN[C@H](S)Sc1nocc1S(=O)(=O)C[C@@H](NC=O)C(N)=O**

conformer	shape	relative energy (eV)
1	H22-N1-N2-C3 -80°; N1-N2-C3-S4 -69°; N2-C3-S4-H26 155°; N2-C3-S5-C6 -66°; C3-S5-C6-N7 -36°; hydrogen bond N2-H···O18 2.06 Å; hydrogen bond N16-H···O13 2.21 Å; hydrogen bond N20-H···O18 1.94 Å	0.000
2	H22-N1-N2-C3 -41°; N1-N2-C3-S4 179°; N2-C3-S4-H26 42°; N2-C3-S5-C6 65°; C3-S5-C6-N7 -67°; hydrogen bond N20-H···O12 1.96 Å	0.007
3	H22-N1-N2-C3 42°; N1-N2-C3-S4 176°; N2-C3-S4-H26 42°; N2-C3-S5-C6 -88°; C3-S5-C6-N7 -21°; hydrogen bond N20-H···O18 2.07 Å	0.113
4	H22-N1-N2-C3 99°; N1-N2-C3-S4 -158°; N2-C3-S4-H26 167°; N2-C3-S5-C6 -144°; C3-S5-C6-N7 -31°	0.223

**NN[C@H](SCNc1csc(S)n1)c1ccc([N+](=O)[O-])nc1Cl**

conformer	shape	relative energy (eV)
1	H23-N1-N2-C3 -84°; N1-N2-C3-S4 -160°; N2-C3-S4-C5 -76°; C3-S4-C5-N6 -81°; S4-C5-N6-C7 152°	0.000
2	H23-N1-N2-C3 -82°; N1-N2-C3-S4 -56°; N2-C3-S4-C5 130°; C3-S4-C5-N6 98°; S4-C5-N6-C7 -76°	0.037
3	H23-N1-N2-C3 -84°; N1-N2-C3-S4 -157°; N2-C3-S4-C5 -89°; C3-S4-C5-N6 65°; S4-C5-N6-C7 -168°	0.085
4	H23-N1-N2-C3 165°; N1-N2-C3-S4 -70°; N2-C3-S4-C5 -69°; C3-S4-C5-N6 -90°; S4-C5-N6-C7 131°	0.132